A relaxed molecule: calculated positions (Å); atoms in the order of the SMILES, hydrogens last

**NC[C@@H](CO)CC(=O)O**

Positions:
N1 -0.024 1.921 -1.268
C2 0.597 1.644 0.037
C3 0.154 0.296 0.599
C4 -1.357 0.248 0.831
O5 -2.102 0.219 -0.372
C6 0.616 -0.852 -0.288
C7 0.551 -2.186 0.402
O8 0.414 -2.368 1.583
O9 0.695 -3.203 -0.474
H10 0.402 1.353 -1.990
H11 0.135 2.884 -1.531
H12 0.274 2.427 0.722
H13 1.692 1.677 -0.003
H14 0.630 0.182 1.576
H15 -1.615 -0.652 1.384
H16 -1.643 1.110 1.445
H17 -1.759 0.947 -0.909
H18 1.657 -0.714 -0.596
H19 0.018 -0.917 -1.196
H20 0.663 -4.014 0.048

Bonds of each atom but hydrogen, with their lengths:
N1: C2 1.472, H10 1.013, H11 1.011
C2: N1 1.472, C3 1.526, H12 1.089, H13 1.096
C3: C2 1.526, C4 1.529, C6 1.523, H14 1.093
C4: C3 1.529, O5 1.415, H15 1.087, H16 1.096
O5: C4 1.415, H17 0.967
C6: C3 1.523, C7 1.503, H18 1.094, H19 1.089
C7: C6 1.503, O8 1.203, O9 1.350
O8: C7 1.203
O9: C7 1.350, H20 0.965